Computed geometry (isolated molecules, Å, at the energy minimum):

23
C6H13N3O
H 2.4792 1.1548 0.8646
N 2.0535 0.6274 0.1124
H -2.4483 -0.0770 0.7109
C 0.5900 0.8148 0.1647
H 3.2426 -1.0078 0.7438
H -2.8082 -1.5960 -0.1522
H 0.3700 1.7372 0.7059
H 2.0441 -1.3576 -0.5163
H -0.8221 -2.1869 0.6082
C -2.1142 -0.7624 -0.0870
N -0.7938 -1.2712 0.1858
H -1.8321 1.7831 -0.5470
H 1.5325 -0.8565 2.2959
H -0.4736 -0.0594 1.8881
O -2.2083 -0.0924 -1.3169
H 0.3305 0.0773 -1.8442
H 0.5105 1.8185 -1.6915
N 1.2276 -1.1773 1.3851
C 0.0359 0.9411 -1.2493
H -1.7282 1.5765 -2.2987
C 2.2365 -0.7926 0.3944
C -1.4749 1.1166 -1.3462
C 0.0506 -0.4101 0.9894
SMILES: C1N[C@@H]2NCOCC[C@@H]2N1

20
C6H11NOS
H -0.2728 -3.0812 -1.0910
H 0.4520 2.0235 -2.0066
S 0.4084 -0.8926 -1.8445
C -0.5135 0.3967 -0.9415
H -1.5063 0.4909 -1.3855
C -0.9253 -1.6070 0.3797
H 1.9725 1.5843 1.6862
H -1.9287 -1.7391 -0.0255
H 1.3095 -0.5169 0.9490
C 0.0984 -2.1878 -0.5962
C -0.6360 -0.1223 0.4978
N 0.5782 0.1045 1.2754
H -0.8750 -2.0970 1.3517
H 1.0341 -2.4398 -0.0984
H -0.5611 2.5097 -0.6367
O 1.3300 1.8268 -0.2028
C 1.0456 1.4561 1.1355
H -1.4520 0.4021 1.0027
C 0.1631 1.7627 -0.9908
H 0.2788 2.1264 1.5416
SMILES: C1N[C@@H]2CCS[C@@H]2CO1

20
C6H11NOS
H -0.3713 -0.5527 1.4789
H -2.4772 -1.2696 0.6042
H 0.8820 2.9674 1.4790
H 1.4679 -1.1382 -1.5108
C 1.3749 1.1905 0.3021
H 0.0426 0.6199 -1.2675
C 0.4499 0.1797 -0.3473
C 0.4865 2.3804 0.6549
H 0.2788 -2.9811 -1.2289
H 2.1911 1.4895 -0.3562
S -1.1431 1.6889 1.1464
C -1.8289 -0.7516 -0.1073
H 0.3386 3.0337 -0.2025
N 1.0288 -1.1400 -0.6008
H -0.1090 -2.5481 0.4448
O -1.2635 -1.6935 -1.0236
H -2.4300 -0.0671 -0.7031
C -0.7171 0.0093 0.6102
C -0.0060 -2.1638 -0.5732
H 1.8046 0.7464 1.2005
SMILES: C1N[C@@H]2CCS[C@H]2CO1

26
C8H15NOS
H 0.7603 1.2506 0.5149
C 0.5876 0.1715 0.4960
H -0.2526 -1.2755 -0.8189
C -2.4170 0.5474 -0.3189
H 2.0223 -1.8022 -1.5535
H -0.9077 -1.1160 1.3689
H -2.6306 -0.4548 0.0533
C 1.9304 -0.5403 0.6508
S -2.2605 1.7098 1.0564
H 0.6767 -0.1441 -2.8047
C 2.2279 -0.7187 -1.6253
H -1.8356 0.3970 3.0201
C -0.3069 -0.2525 1.6635
H -1.5772 0.1510 -2.2454
H -3.3154 0.8868 -0.8338
H 1.7495 -1.6225 0.7409
H 0.3225 -0.6040 2.4875
C 0.0002 -0.1994 -0.8704
N 1.0296 0.0476 -1.8756
H 2.9475 -0.5375 -2.4193
O 2.8164 -0.3018 -0.4228
H -0.9589 1.6068 -1.4750
H 2.4370 -0.2043 1.5541
C -1.2433 0.5701 -1.2897
C -1.2054 0.8284 2.2432
H -0.5968 1.6068 2.7038
SMILES: C1N[C@@H]2CCSCC[C@H]2CO1

23
C7H13NOS
C -0.2537 -0.5317 -1.0149
C -0.5304 0.8637 -0.3640
H 0.0127 -3.1176 1.2351
O 0.4984 -0.2458 -2.1986
C -0.2745 -2.0900 1.0158
C 0.0977 1.1527 0.9962
H -1.3512 -2.0944 0.8277
H -1.6462 0.3775 2.0199
H 1.2326 1.4798 -3.0182
C 0.4908 -1.5794 -0.2026
H 1.1700 0.9509 0.9882
H -1.6069 1.0095 -0.2658
H -1.2009 -0.9659 -1.3449
S 0.0622 -1.2139 2.5538
H 1.9081 1.0533 -1.4225
N -0.0174 1.8258 -1.3568
H -0.7512 2.0240 -2.0257
H -0.3960 0.9891 3.0870
C 1.0038 1.0726 -2.0380
H -0.0200 2.2266 1.1473
C -0.5646 0.4302 2.1667
H 1.4696 -1.2045 0.0993
H 0.6671 -2.4124 -0.8851
SMILES: C1N[C@@H]2CCSCC[C@@H]2O1

25
C7H14N2S2
H 0.7973 -3.6896 0.3006
N 1.5009 -1.7540 -0.1939
C 0.4026 2.9383 0.0360
H -1.9939 1.6606 0.2406
H -2.6802 1.6232 -1.3793
C -0.6348 -0.7716 0.1247
N -0.7203 -2.2401 0.1237
H -2.5970 -0.6402 -0.6689
H -1.3292 -0.4511 -1.8756
H 2.4629 0.8101 0.6231
C -1.8140 1.3381 -0.7844
C 1.4744 0.4661 0.9312
H -0.8330 -2.5440 -0.8387
S -0.4344 2.3123 -1.4519
H 1.5968 -0.1161 1.8488
H 1.3981 3.2276 -0.2986
H -0.8916 -0.4337 1.1321
C 0.6026 -2.6479 0.5452
H 0.6693 -2.5206 1.6333
S 0.4991 1.8845 1.4848
H 2.4371 -1.7299 0.1920
H -0.1084 3.8301 0.3968
C -1.6260 -0.1755 -0.8591
C 0.8558 -0.4300 -0.1475
H 0.9658 0.0536 -1.1150
SMILES: C1N[C@@H]2CCSCSC[C@H]2N1